## Heats of reaction (computed, isolated molecules, 298.15 K, ±0.02 to 0.05 eV)

reaction	type	ΔH (eV)
C=CC(O)C(=O)OC + O = COC(=O)C(O)C(C)O	reverse of the loss of water	-0.656
COC(=O)C=C(C)O + O = COC(=O)C(O)C(C)O	reverse of the loss of water	0.185
COC(=O)C(O)(Cl)C(C)O + Cl = COC(=O)C(O)C(C)O + ClCl	reverse of the chlorination of a saturated carbon	1.355
CC(O)C(C)O + COC=O = COC(=O)C(O)C(C)O + C	reverse of the exchange of groups with methane	-0.397
CC(C)C#N + CCOC1(C(=O)Nc2ccoc2)CC1C(C)C = CC(C)C1CC1(OCC(C)(C)C#N)C(=O)Nc1ccoc1 + C	reverse of the exchange of groups with methane	-0.360
CC(C)CCC(OCC(C)(C)C#N)C(=O)Nc1ccoc1 = CC(C)C1CC1(OCC(C)(C)C#N)C(=O)Nc1ccoc1 + [H][H]	reverse of the opening of the three-membered ring with hydrogen	1.369
CC(C)C(C)C(OCC(C)(C)C#N)C(=O)Nc1ccoc1 = CC(C)C1CC1(OCC(C)(C)C#N)C(=O)Nc1ccoc1 + [H][H]	reverse of the opening of the three-membered ring with hydrogen	1.270
CC(C)C1CC1(OCC(C)(C)C#N)C(=O)Nc1ccoc1[N+](=O)[O-] + O = CC(C)C1CC1(OCC(C)(C)C#N)C(=O)Nc1ccoc1 + O[N+](=O)[O-]	reverse of the nitration of the aromatic ring with nitric acid	1.229